**Deprotonation enthalpies of CP(C)NC(N)=O, computed (gas phase, 298.15 K, machine-learned potential, ±0.4 kcal/mol)**

ion formed: atom; deprotonation enthalpy (kcal/mol)
CP(C)[N-]C(N)=O: N; 353.7
CP(C)NC([NH-])=O: N; 356.6